## Reaction enthalpies from bond strengths (computed, gas phase, 298.15 K, bond dissociation enthalpies in kJ/mol, ±2 kJ/mol)

NCc1cscc1C1CC1 + OO → OC1CC1 + NCc1cscc1O
Broken: C-C in NCc1cscc1C1CC1 481.7, O-O in OO 209.5
Formed: C-O in OC1CC1 429.6, C-O in NCc1cscc1O 485.3
ΔH = 691.2 - 914.9 = -223.7 kJ/mol

NCc1cscc1CN + O → NCO + NCc1ccsc1
Broken: C-C in NCc1cscc1CN 416.2, O-H in O 496.4
Formed: C-O in NCO 386.6, C-H in NCc1ccsc1 481.7
ΔH = 912.6 - 868.3 = 44.3 kJ/mol

NCc1cscc1CO + O → OCc1cscc1O + CN
Broken: C-C in NCc1cscc1CO 430.1, O-H in O 496.4
Formed: C-O in OCc1cscc1O 479.4, C-H in CN 387.8
ΔH = 926.5 - 867.2 = 59.3 kJ/mol